## Calculated reaction energies (gas phase, 298.15 K, machine-learned potential, ±0.5 kcal/mol)

| reaction | ΔH (kcal/mol) | ΔG (kcal/mol) |
| --- | --- | --- |
| CC1C=CCC1 + O → CC1CCCC1O | -8.7 | 2.2 |
| CC1C=CCC1 + ClCl → CC1C=CCC1Cl + Cl | -31.2 | -30.7 |
| CC1C=CCC1 + ClCl → CC1(Cl)C=CCC1 + Cl | -33.8 | -33.0 |
| CC1C=CCC1 + BrBr → CC1CCC(Br)C1Br | -29.6 | -18.3 |
| CC1C=CCC1 + Br → CC1CCCC1Br | -16.7 | -5.9 |
| CC1C=CCC1 + [H][H] → CC1CCCC1 | -26.7 | -18.4 |
| CC1C=CCC1 + Cl → CC1CCCC1Cl | -14.8 | -4.0 |
| CC1C=CCC1 + Cl → CC1CCC(Cl)C1 | -14.5 | -3.9 |
| CC1CCC=C1c1ccco1 + BrBr → CC1CCC(Br)C1(Br)c1ccco1 | -23.7 | -11.9 |
| CC1CCC=C1c1ccco1 + ClCl → CC1(Cl)CCC=C1c1ccco1 + Cl | -32.3 | -31.5 |
| CC1CCC=C1c1ccco1 + [H][H] → CC1CCCC1c1ccco1 | -22.9 | -14.7 |
| CC1CCC=C1c1ccco1 + ClCl → CC1CCC=C1c1cc(Cl)co1 + Cl | -26.2 | -25.8 |
| CC1CCC=C1c1ccco1 + O[N+](=O)[O-] → CC1CCC=C1c1cc([N+](=O)[O-])co1 + O | -27.7 | -26.4 |
| CC1CCC=C1c1ccco1 + ClCl → CC1CCC=C1c1ccc(Cl)o1 + Cl | -26.8 | -26.3 |
| CC1CCC=C1c1ccco1 + O → CC1CCCC1(O)c1ccco1 | -5.9 | 5.3 |
| CC1CCC=C1c1ccco1 + Br → CC1CCC(Br)C1c1ccco1 | -12.0 | -1.7 |
| CCC1=CCCC1 + ClCl → CCC1=CC(Cl)CC1 + Cl | -32.4 | -31.9 |
| CCC1=CCCC1 + C → CC + CC1=CCCC1 | 2.5 | 1.6 |
| CCC1=CCCC1 + Cl → CCC1CCCC1Cl | -13.0 | -2.1 |
| CCC1=CCCC1 + O → CCC1CCCC1O | -6.6 | 4.5 |
| CCC1=CCCC1 + O → CCC1(O)CCCC1 | -9.2 | 2.1 |
| CCC1=CCCC1 + BrBr → CCC1(Br)CCCC1Br | -29.6 | -17.7 |
| CCC1=CCCC1 + ClCl → CCC1=CCC(Cl)C1 + Cl | -31.3 | -30.7 |
| CCC1=CCCC1 + Br → CCC1CCCC1Br | -15.1 | -3.9 |